## Reaction thermochemistry, computed (gas phase, 298.15 K, ±0.03 eV)

reaction: type | ΔH (eV) | ΔG (eV)
C=CC(c1ccc(OC)cc1)S(C)=O + C ⇌ C=CC + COc1ccc(CS(C)=O)cc1: exchange of groups with methane | 0.149 | 0.052
C=CC(c1ccc(OC)cc1)S(C)=O + O ⇌ COc1ccc(C(C(C)O)S(C)=O)cc1: addition of water to the C=C bond | -0.692 | -0.180
C=CC(c1ccc(OC)cc1)S(C)=O + ClCl ⇌ C=CC(c1ccc(OCCl)cc1)S(C)=O + Cl: chlorination of a saturated carbon | -1.299 | -1.263
C=CC(c1ccc(OC)cc1)S(C)=O + ClCl ⇌ C=CC(c1ccc(OC)cc1)S(=O)CCl + Cl: chlorination of a saturated carbon | -1.114 | -1.079
C=CC(c1ccc([N+](=O)[O-])cc1)S(C)=O + Br ⇌ CC(Br)C(c1ccc([N+](=O)[O-])cc1)S(C)=O: addition of hydrogen bromide to the C=C bond | -0.815 | -0.318
C=CC(c1ccc([N+](=O)[O-])cc1)S(C)=O + O[N+](=O)[O-] ⇌ C=CC(c1ccc([N+](=O)[O-])cc1[N+](=O)[O-])S(C)=O + O: nitration of the aromatic ring with nitric acid | -1.054 | -0.983
C=CC(c1ccc([N+](=O)[O-])cc1)S(C)=O + ClCl ⇌ C=CC(c1ccc([N+](=O)[O-])c(Cl)c1)S(C)=O + Cl: chlorination of the aromatic ring | -0.960 | -0.934
C=CC(c1ccc([N+](=O)[O-])cc1)S(C)=O + ClCl ⇌ C=CC(c1ccc([N+](=O)[O-])cc1)S(=O)CCl + Cl: chlorination of a saturated carbon | -1.116 | -1.073
C=CC(c1ccco1)S(C)=O + C ⇌ C=CC + CS(=O)Cc1ccco1: exchange of groups with methane | 0.142 | 0.053
C=CC(c1ccco1)S(C)=O + C ⇌ C=CCS(C)=O + Cc1ccco1: exchange of groups with methane | 0.130 | 0.023
C=CC(c1ccco1)S(C)=O + Br ⇌ CC(Br)C(c1ccco1)S(C)=O: addition of hydrogen bromide to the C=C bond | -0.822 | -0.332
C=CC(c1ccco1)S(C)=O + O[N+](=O)[O-] ⇌ C=CC(c1ccc([N+](=O)[O-])o1)S(C)=O + O: nitration of the aromatic ring with nitric acid | -1.128 | -1.062
C=CCC(C=C)S(C)=O + ClCl ⇌ C=CCC(C=C)S(=O)CCl + Cl: chlorination of a saturated carbon | -1.067 | -1.022
C=CCC(C=C)S(C)=O + Cl ⇌ C=CCC(CCCl)S(C)=O: addition of hydrogen chloride to the C=C bond | -0.604 | -0.127
C=CCC(C=C)S(C)=O + BrBr ⇌ C=CCC(C(Br)CBr)S(C)=O: addition of bromine to the C=C bond | -1.076 | -0.538
C=CCC(C=C)S(C)=O + [H][H] ⇌ C=CCC(CC)S(C)=O: hydrogenation of the C=C bond | -1.242 | -0.851
C=CC(C#CC)SC#N + Br ⇌ CC#CC(SC#N)C(C)Br: addition of hydrogen bromide to the C=C bond | -0.821 | -0.340
C=CC(C#CC)SC#N + O ⇌ C=CC(C#CC)SC(N)=O: addition of water to the C≡N bond | -1.024 | -0.531
C=CC(C#CC)SC#N + Cl ⇌ CC#CC(CCCl)SC#N: addition of hydrogen chloride to the C=C bond | -0.692 | -0.212
C=CC(C#CC)SC#N + C ⇌ C=CCSC#N + CC#CC: exchange of groups with methane | 0.062 | 0.012
C=CC(C)SC#N + BrBr ⇌ CC(SC#N)C(Br)CBr: addition of bromine to the C=C bond | -1.194 | -0.682
C=CC(C)SC#N + ClCl ⇌ C=CC(CCl)SC#N + Cl: chlorination of a saturated carbon | -1.145 | -1.137
C=CC(C)SC#N + ClCl ⇌ C=CC(C)(Cl)SC#N + Cl: chlorination of a saturated carbon | -1.194 | -1.160
C=CC(C)SC#N + O ⇌ C=CC(C)SC(N)=O: addition of water to the C≡N bond | -1.021 | -0.540
C=CC(C=C)SC#N + O ⇌ C=CC(C=C)SC(N)=O: addition of water to the C≡N bond | -1.041 | -0.546
C=CC(C=C)SC#N + OO ⇌ C=CC(C=C)S(=O)C#N + O: oxidation of the sulfur atom with hydrogen peroxide | -1.827 | -1.787
C=CC(C=C)SC#N + C ⇌ C=CC + C=CCSC#N: exchange of groups with methane | 0.139 | 0.046
C=CC(C=C)SC#N + [H][H] ⇌ C=CC(CC)SC#N: hydrogenation of the C=C bond | -1.384 | -1.010
C=CC(C=O)SC#N + O ⇌ N#CSC(C=O)CCO: addition of water to the C=C bond | -0.520 | -0.024
C=CC(C=O)SC#N + C ⇌ C=CC(C)SC#N + C=O: exchange of groups with methane | 0.248 | 0.221
C=CC(C=O)SC#N + OO ⇌ C=CC(SC#N)C(=O)O + O: oxidation of the C(=O)-H group with hydrogen peroxide | -3.817 | -3.747
C=CC(C=O)SC#N + O ⇌ CC(O)C(C=O)SC#N: addition of water to the C=C bond | -0.659 | -0.139
C=CC(CC#N)SC#N + ClCl ⇌ C=CC(Cl)(CC#N)SC#N + Cl: chlorination of a saturated carbon | -1.106 | -1.054
C=CC(CC#N)SC#N + O ⇌ CC(O)C(CC#N)SC#N: addition of water to the C=C bond | -0.572 | -0.074
C=CC(CC#N)SC#N + BrBr ⇌ N#CCC(SC#N)C(Br)CBr: addition of bromine to the C=C bond | -1.180 | -0.649
C=CC(CC#N)SC#N + [H][H] ⇌ CCC(CC#N)SC#N: hydrogenation of the C=C bond | -1.402 | -1.016
C=CC(CC(C)=O)SC#N + CN ⇌ C=CC(CC(C)=NC)SC#N + O: imine formation with methylamine | 0.013 | 0.048
C=CC(CC(C)=O)SC#N + [H][H] ⇌ C=CC(CC(C)O)SC#N: hydrogenation of the C=O bond | -0.623 | -0.228
C=CC(CC(C)=O)SC#N + ClCl ⇌ C=CC(SC#N)C(Cl)C(C)=O + Cl: chlorination of a saturated carbon | -1.126 | -1.105
C=CC(CC(C)=O)SC#N + NO ⇌ C=CC(CC(C)=NO)SC#N + O: oxime formation | -0.424 | -0.378
C=CC(CC)SC#N + BrBr ⇌ CCC(SC#N)C(Br)CBr: addition of bromine to the C=C bond | -1.194 | -0.664
C=CC(CC)SC#N + Br ⇌ CCC(SC#N)C(C)Br: addition of hydrogen bromide to the C=C bond | -0.793 | -0.300
C=CC(CC)SC#N + [H][H] ⇌ CCC(CC)SC#N: hydrogenation of the C=C bond | -1.350 | -0.963
C=CC(CC)SC#N + C ⇌ C=C + CCC(C)SC#N: exchange of groups with methane | 0.179 | 0.155
C=CC(CF)SC#N + Cl ⇌ N#CSC(CF)CCCl: addition of hydrogen chloride to the C=C bond | -0.731 | -0.249
C=CC(CF)SC#N + C ⇌ C=CC + N#CSCCF: exchange of groups with methane | 0.151 | 0.062
C=CC(CF)SC#N + ClCl ⇌ C=CC(SC#N)C(F)Cl + Cl: chlorination of a saturated carbon | -1.266 | -1.232
C=CC(CF)SC#N + O ⇌ N#CSC(CF)CCO: addition of water to the C=C bond | -0.480 | 0.014